Vibrations, computed (isolated molecules, harmonic):

CC[C@H]1CCCC[C@H]1C(=O)c1cccc2nsnc12, C15H18N2OS

Frequencies (harmonic, cm-1): 25, 36, 54, 67, 106, 128, 142, 183, 200, 214, 233, 262, 272, 312, 325, 360, 384, 411, 446, 465, 485, 509, 533, 559, 562, 593, 617, 694, 728, 765, 771, 792, 815, 821, 839, 853, 869, 877, 888, 924, 932, 947, 952, 970, 1000, 1018, 1030, 1046, 1057, 1071, 1082, 1096, 1110, 1118, 1166, 1182, 1185, 1232, 1263, 1265, 1287, 1292, 1303, 1316, 1332, 1344, 1352, 1365, 1378, 1381, 1387, 1391, 1406, 1416, 1418, 1438, 1486, 1490, 1498, 1501, 1508, 1510, 1520, 1521, 1576, 1638, 1733, 3016, 3019, 3029, 3031, 3034, 3036, 3044, 3052, 3074, 3076, 3080, 3082, 3097, 3110, 3118, 3193, 3205, 3221
Zero-point energy: 8.378 eV
Entropy at 298.15 K (vibrations below 60 cm^-1 counted as 60): 544.8 J/(mol K)
Rotational constants (GHz): 0.542, 0.249, 0.219

CC[C@H]1CCCC[C@H]1O[C@]12C[C@H]1[C@H](OC(C)=O)CCS2, C16H26O3S

Frequencies (harmonic, cm-1): 9, 36, 48, 57, 60, 81, 93, 112, 126, 151, 166, 182, 215, 223, 229, 253, 269, 303, 329, 348, 371, 378, 409, 432, 438, 449, 492, 495, 520, 545, 590, 607, 648, 655, 680, 705, 767, 798, 810, 830, 862, 879, 890, 908, 918, 922, 933, 937, 970, 974, 986, 1008, 1014, 1023, 1042, 1048, 1051, 1056, 1060, 1071, 1072, 1099, 1119, 1122, 1130, 1152, 1169, 1183, 1198, 1208, 1224, 1228, 1267, 1269, 1283, 1285, 1298, 1318, 1319, 1340, 1366, 1369, 1373, 1381, 1384, 1385, 1387, 1397, 1404, 1411, 1414, 1418, 1427, 1475, 1479, 1481, 1483, 1486, 1488, 1489, 1493, 1500, 1507, 1508, 1516, 1795, 2992, 3013, 3022, 3028, 3032, 3033, 3037, 3040, 3047, 3064, 3067, 3068, 3071, 3078, 3088, 3089, 3097, 3101, 3107, 3111, 3125, 3141, 3142, 3175, 3180, 3240
Zero-point energy: 10.957 eV
Entropy at 298.15 K (vibrations below 60 cm^-1 counted as 60): 619.9 J/(mol K)
Rotational constants (GHz): 0.434, 0.197, 0.182

CC[C@H]1CCCC[C@H]1O[C@@]12C[C@H]1[C@@H](OC(C)=O)CCS2, C16H26O3S

Frequencies (harmonic, cm-1): 21, 38, 52, 58, 73, 76, 94, 102, 124, 158, 168, 188, 202, 231, 250, 256, 266, 300, 313, 333, 359, 395, 405, 427, 444, 470, 474, 499, 551, 564, 607, 609, 629, 638, 653, 692, 761, 797, 809, 816, 834, 862, 876, 897, 912, 925, 931, 952, 963, 984, 996, 1015, 1025, 1031, 1032, 1050, 1065, 1071, 1075, 1078, 1082, 1097, 1105, 1112, 1124, 1140, 1182, 1184, 1192, 1201, 1221, 1242, 1268, 1285, 1288, 1300, 1311, 1313, 1327, 1340, 1344, 1349, 1353, 1375, 1382, 1387, 1396, 1399, 1403, 1415, 1420, 1422, 1441, 1478, 1480, 1484, 1487, 1489, 1492, 1492, 1498, 1506, 1509, 1512, 1520, 1792, 2982, 3013, 3020, 3027, 3030, 3031, 3034, 3047, 3050, 3060, 3070, 3075, 3076, 3077, 3082, 3085, 3089, 3104, 3112, 3113, 3129, 3137, 3142, 3147, 3179, 3249
Zero-point energy: 10.959 eV
Entropy at 298.15 K (vibrations below 60 cm^-1 counted as 60): 618.2 J/(mol K)
Rotational constants (GHz): 0.403, 0.258, 0.187

CC[C@H]1CCCC[C@@H]1O[C@]12C[C@H]1[C@@H](OC(C)=O)CCS2, C16H26O3S

Frequencies (harmonic, cm-1): 16, 35, 44, 52, 61, 79, 89, 98, 114, 143, 176, 182, 200, 229, 247, 255, 284, 309, 314, 329, 361, 380, 391, 416, 420, 448, 476, 490, 523, 550, 574, 597, 608, 628, 671, 704, 778, 796, 806, 850, 862, 874, 893, 897, 919, 928, 954, 958, 974, 985, 995, 1005, 1029, 1035, 1050, 1058, 1065, 1067, 1068, 1073, 1080, 1093, 1118, 1126, 1129, 1149, 1186, 1190, 1207, 1219, 1237, 1240, 1266, 1271, 1283, 1289, 1308, 1315, 1319, 1336, 1340, 1349, 1374, 1376, 1380, 1386, 1390, 1395, 1405, 1409, 1412, 1418, 1422, 1476, 1480, 1486, 1488, 1490, 1492, 1496, 1498, 1501, 1508, 1510, 1518, 1793, 2981, 2995, 3006, 3015, 3018, 3024, 3035, 3036, 3042, 3047, 3062, 3066, 3075, 3078, 3079, 3086, 3099, 3109, 3111, 3112, 3120, 3141, 3143, 3180, 3203, 3241
Zero-point energy: 10.952 eV
Entropy at 298.15 K (vibrations below 60 cm^-1 counted as 60): 623.9 J/(mol K)
Rotational constants (GHz): 0.425, 0.212, 0.162

CC[C@H]1CCCC[C@H]2C[C@H](C(=O)Nc3ncno3)CO[C@@H]12, C15H23N3O3

Frequencies (harmonic, cm-1): 26, 36, 43, 76, 82, 99, 113, 140, 171, 200, 211, 229, 252, 252, 286, 304, 312, 327, 338, 358, 393, 402, 425, 456, 471, 531, 550, 603, 622, 636, 662, 697, 729, 758, 764, 782, 821, 836, 858, 877, 883, 899, 900, 926, 927, 941, 954, 970, 974, 995, 1020, 1029, 1043, 1052, 1073, 1075, 1099, 1116, 1131, 1136, 1155, 1164, 1170, 1201, 1208, 1216, 1235, 1248, 1258, 1272, 1286, 1289, 1295, 1300, 1314, 1333, 1337, 1351, 1359, 1366, 1378, 1384, 1391, 1399, 1400, 1404, 1410, 1418, 1422, 1434, 1486, 1492, 1493, 1497, 1499, 1503, 1505, 1507, 1515, 1523, 1586, 1656, 1775, 2948, 2978, 3008, 3011, 3024, 3027, 3032, 3033, 3038, 3047, 3059, 3061, 3071, 3072, 3082, 3086, 3098, 3100, 3110, 3113, 3124, 3272, 3598
Zero-point energy: 10.371 eV
Entropy at 298.15 K (vibrations below 60 cm^-1 counted as 60): 584.7 J/(mol K)
Rotational constants (GHz): 0.553, 0.166, 0.149

CC[C@H]1CCCC[C@H]2C[C@@H](C(=O)Nc3ncno3)CO[C@H]12, C15H23N3O3

Frequencies (harmonic, cm-1): 22, 32, 42, 60, 77, 87, 97, 119, 143, 188, 194, 208, 232, 253, 262, 300, 305, 317, 332, 377, 388, 415, 430, 440, 470, 510, 512, 548, 597, 622, 643, 646, 732, 756, 762, 778, 813, 822, 865, 883, 896, 901, 924, 932, 945, 957, 972, 978, 984, 1002, 1028, 1032, 1048, 1068, 1074, 1091, 1102, 1128, 1140, 1143, 1155, 1166, 1185, 1193, 1211, 1220, 1235, 1237, 1249, 1276, 1281, 1296, 1306, 1315, 1326, 1339, 1342, 1347, 1368, 1372, 1378, 1381, 1384, 1387, 1395, 1401, 1407, 1416, 1420, 1432, 1442, 1486, 1491, 1493, 1499, 1507, 1508, 1509, 1512, 1516, 1568, 1658, 1768, 2924, 3006, 3010, 3015, 3019, 3023, 3025, 3025, 3032, 3034, 3037, 3055, 3067, 3081, 3084, 3085, 3090, 3092, 3110, 3116, 3117, 3270, 3598
Zero-point energy: 10.347 eV
Entropy at 298.15 K (vibrations below 60 cm^-1 counted as 60): 597.2 J/(mol K)
Rotational constants (GHz): 0.547, 0.167, 0.142